Computed conformers of C#C/C=C/C(=O)OCCF (gas phase, atoms numbered as in the SMILES, hydrogens last, from a machine-learned potential, ±0.004 eV):

conformer: shape, energy above the lowest (eV)
- 1: C3-C4-C5-O6 0°; C4-C5-O7-C8 -180°; C5-O7-C8-C9 -81°; O7-C8-C9-F10 -66°, 0.000
- 2: C3-C4-C5-O6 0°; C4-C5-O7-C8 180°; C5-O7-C8-C9 -179°; O7-C8-C9-F10 69°, 0.010
- 3: C3-C4-C5-O6 178°; C4-C5-O7-C8 180°; C5-O7-C8-C9 -82°; O7-C8-C9-F10 -67°, 0.024
- 4: C3-C4-C5-O6 1°; C4-C5-O7-C8 -179°; C5-O7-C8-C9 -82°; O7-C8-C9-F10 -174°, 0.043
- 5: C3-C4-C5-O6 0°; C4-C5-O7-C8 180°; C5-O7-C8-C9 180°; O7-C8-C9-F10 -180°, 0.047

17
C#C/C=C/C(=O)OCCF conformer 1, 0.000 eV
C -2.243 -2.353 3.557
C -1.447 -1.932 2.754
C -0.487 -1.450 1.824
C -0.812 -0.759 0.723
C 0.255 -0.299 -0.187
O 1.438 -0.491 -0.036
O -0.268 0.373 -1.228
C 0.684 0.866 -2.178
C 1.319 2.148 -1.718
F 0.371 3.156 -1.675
H -2.949 -2.722 4.259
H 0.559 -1.653 2.019
H -1.834 -0.520 0.470
H 0.114 1.034 -3.087
H 1.456 0.117 -2.347
H 1.748 2.042 -0.724
H 2.096 2.443 -2.423

17
C#C/C=C/C(=O)OCCF conformer 2, 0.010 eV
C 0.685 -4.308 2.217
C 0.332 -3.176 1.992
C -0.098 -1.842 1.758
C 0.180 -1.164 0.636
C -0.308 0.221 0.483
O -0.961 0.832 1.292
O 0.080 0.731 -0.699
C -0.356 2.072 -0.941
C 0.138 2.472 -2.298
F -0.534 1.765 -3.278
H 0.999 -5.304 2.409
H -0.680 -1.353 2.530
H 0.754 -1.594 -0.171
H -1.442 2.119 -0.889
H 0.056 2.734 -0.179
H -0.048 3.533 -2.459
H 1.201 2.263 -2.403

17
C#C/C=C/C(=O)OCCF conformer 3, 0.024 eV
C 4.420 1.415 -0.201
C 3.263 1.073 -0.244
C 1.909 0.646 -0.318
C 0.932 1.184 0.428
C -0.472 0.740 0.360
O -1.347 1.198 1.054
O -0.673 -0.228 -0.554
C -2.022 -0.697 -0.655
C -2.341 -1.708 0.411
F -1.605 -2.862 0.200
H 5.435 1.722 -0.156
H 1.674 -0.153 -1.008
H 1.126 1.978 1.134
H -2.711 0.142 -0.580
H -2.089 -1.155 -1.638
H -3.398 -1.968 0.365
H -2.099 -1.327 1.401

17
C#C/C=C/C(=O)OCCF conformer 4, 0.043 eV
C 2.949 2.920 -2.480
C 2.398 1.981 -1.957
C 1.764 0.857 -1.365
C 0.865 0.952 -0.376
C 0.258 -0.276 0.172
O 0.506 -1.401 -0.185
O -0.627 0.026 1.143
C -1.261 -1.096 1.769
C -2.424 -1.565 0.923
F -3.090 -2.554 1.628
H 3.428 3.751 -2.935
H 2.023 -0.128 -1.736
H 0.564 1.901 0.041
H -1.615 -0.735 2.729
H -0.542 -1.900 1.909
H -2.079 -1.986 -0.018
H -3.119 -0.748 0.737